Molecules relaxed and distorted, calculated positions (Å). Atoms in the order of the SMILES, hydrogens last

## CO[C@@H]1NC(=O)[C@@H]1c1ccc(C)cc1

Relaxed:
atom  x (Å)   y (Å)   z (Å)
C1    2.655   -0.345  -0.746
O2    2.287   1.010   -0.552
C3    1.497   1.491   -1.594
N4    1.215   2.890   -1.424
C5    -0.139  2.752   -1.251
O6    -1.015  3.539   -1.025
C7    -0.052  1.228   -1.495
C8    -0.554  0.308   -0.433
C9    -0.335  0.575   0.919
C10   -0.765  -0.317  1.892
C11   -1.430  -1.495  1.550
C12   -1.916  -2.440  2.612
C13   -1.658  -1.752  0.200
C14   -1.228  -0.861  -0.778
H15   3.292   -0.618  0.088
H16   1.778   -0.995  -0.761
H17   3.210   -0.465  -1.681
H18   1.946   1.225   -2.557
H19   1.820   3.693   -1.393
H20   -0.481  0.976   -2.465
H21   0.181   1.480   1.210
H22   -0.579  -0.096  2.935
H23   -1.992  -3.456  2.228
H24   -1.244  -2.446  3.468
H25   -2.903  -2.146  2.970
H26   -2.177  -2.656  -0.091
H27   -1.415  -1.081  -1.822

188.0 kJ/mol higher:
atom  x (Å)   y (Å)   z (Å)
C1    2.684   -0.331  -0.773
O2    2.328   1.051   -0.513
C3    1.455   1.461   -1.619
N4    1.213   2.874   -1.427
C5    -0.179  2.666   -1.249
O6    -1.050  3.468   -1.064
C7    -0.023  1.261   -1.501
C8    -0.550  0.342   -0.399
C9    -0.340  0.664   0.996
C10   -0.734  -0.330  1.934
C11   -1.377  -1.499  1.503
C12   -1.928  -2.369  2.675
C13   -1.601  -1.781  0.207
C14   -1.187  -0.913  -0.712
H15   3.278   -0.721  0.087
H16   1.808   -1.000  -0.765
H17   3.218   -0.498  -1.718
H18   1.903   1.255   -2.538
H19   1.902   3.677   -1.363
H20   -0.477  0.971   -2.467
H21   0.169   1.451   1.211
H22   -0.631  -0.102  2.924
H23   -2.025  -3.469  2.209
H24   -1.235  -2.390  3.439
H25   -2.945  -2.132  3.013
H26   -2.219  -2.671  -0.147
H27   -1.454  -1.045  -1.837

## C=C(C)[C@@H]1CCC=C1NC(C)=O

Relaxed:
atom  x (Å)   y (Å)   z (Å)
C1    -1.578  -0.453  2.256
C2    -0.740  0.343   1.586
C3    -1.116  1.750   1.215
C4    0.596   -0.169  1.112
C5    1.816   0.710   1.441
C6    2.783   0.523   0.261
C7    1.878   0.119   -0.871
C8    0.685   -0.260  -0.399
N9    -0.424  -0.775  -1.068
C10   -0.535  -0.972  -2.419
C11   -1.889  -1.459  -2.873
O12   0.373   -0.749  -3.194
H13   -1.297  -1.464  2.522
H14   -2.556  -0.108  2.568
H15   -0.536  2.475   1.787
H16   -2.171  1.932   1.410
H17   -0.914  1.939   0.160
H18   0.733   -1.174  1.527
H19   2.253   0.458   2.405
H20   1.505   1.753   1.479
H21   3.513   -0.265  0.466
H22   3.350   1.430   0.048
H23   2.172   0.071   -1.905
H24   -1.234  -0.956  -0.498
H25   -1.753  -2.105  -3.735
H26   -2.430  -1.993  -2.093
H27   -2.483  -0.600  -3.182

43.6 kJ/mol higher:
atom  x (Å)   y (Å)   z (Å)
C1    -1.614  -0.464  2.274
C2    -0.715  0.347   1.596
C3    -1.125  1.728   1.229
C4    0.620   -0.168  1.106
C5    1.804   0.675   1.458
C6    2.791   0.553   0.305
C7    1.908   0.143   -0.880
C8    0.655   -0.240  -0.381
N9    -0.442  -0.781  -1.059
C10   -0.542  -1.006  -2.423
C11   -1.894  -1.465  -2.877
O12   0.386   -0.757  -3.198
H13   -1.263  -1.466  2.519
H14   -2.531  -0.142  2.601
H15   -0.535  2.470   1.784
H16   -2.193  1.919   1.387
H17   -0.913  1.916   0.165
H18   0.701   -1.196  1.495
H19   2.279   0.441   2.385
H20   1.511   1.730   1.461
H21   3.521   -0.244  0.452
H22   3.365   1.411   0.057
H23   2.136   0.079   -1.927
H24   -1.252  -0.964  -0.509
H25   -1.734  -2.120  -3.724
H26   -2.435  -1.965  -2.095
H27   -2.484  -0.610  -3.177